Calculated positions (Å) and forces (kcal/mol/Å, ±0.2), a distorted molecule. Atoms in the order of the SMILES, hydrogens last

## CSC[C@H](Br)C(C)C

Energy above the relaxed shape: 31.4 kcal/mol

21
positions, forces
C -0.458 0.213 -3.048 57.3 71.3 -4.6
S -1.318 1.126 -1.696 13.9 -30.0 -12.8
C -1.464 -0.296 -0.557 -63.2 -14.4 -22.7
C -0.246 -0.812 0.088 65.7 34.5 -25.7
Br -0.629 -2.325 1.149 -9.2 -15.7 17.3
C 0.608 0.316 0.822 -83.3 -12.2 -2.1
C 1.853 -0.275 1.251 34.9 14.8 144.2
C -0.258 0.971 1.968 64.2 -56.4 51.0
H 0.615 -0.007 -2.780 -27.5 0.7 0.0
H -0.940 -0.644 -3.371 -26.5 -37.3 -7.8
H -0.346 0.920 -3.933 -9.9 -17.4 25.4
H -2.160 0.072 0.200 0.0 -1.7 1.8
H -2.048 -1.143 -1.089 23.4 30.3 15.7
H 0.456 -1.221 -0.668 -12.1 4.2 5.4
H 0.796 1.106 0.109 -1.9 0.9 -12.2
H 2.554 0.486 1.728 -22.7 -10.4 -10.0
H 1.752 -1.040 2.128 -4.9 27.8 -35.9
H 2.482 -0.713 0.599 33.9 -37.0 -67.7
H -0.530 0.088 2.784 17.9 55.1 -44.0
H -1.169 1.408 1.654 -15.2 13.4 -10.2
H 0.475 1.724 2.427 -34.8 -20.4 -5.0